## Bonds broken and formed (computed, gas phase, 298.15 K, bond dissociation enthalpies in kJ/mol, machine-learned potential, ±2 kJ/mol)

CC(C)COC(=O)C(N)C#N + [H][H] (hydrogen) -> CC(C)COC(=O)CC#N + N (ammonia)
Broken: C-N in CC(C)COC(=O)C(N)C#N 315.0, H-H in [H][H] (hydrogen) 435.4
Formed: C-H in CC(C)COC(=O)CC#N 380.2, N-H in N (ammonia) 448.6
ΔH = 750.4 - 828.8 = -78.4 kJ/mol